**Bond dissociation enthalpies (calculated, gas phase, 298.15 K, from a machine-learned potential, ±0.5 kcal/mol)**

C=CCOP(C)(=O)OC:

bond: radicals formed; bond dissociation enthalpy (kcal/mol)
C-H: [CH]=CCOP(C)(=O)OC + hydrogen atom, [H]; 112.0
O-P: C=CC[O] + CO[P](C)=O; 110.4
O-P: C=CCO[P](C)=O + methoxy radical, C[O]; 110.2
C-H: C=[C]COP(C)(=O)OC + hydrogen atom, [H]; 108.9
C-H: [CH2]P(=O)(OC)OCC=C + hydrogen atom, [H]; 103.5
C-C: vinyl radical, [CH]=C + [CH2]OP(C)(=O)OC; 99.3
C-H: [CH2]OP(C)(=O)OCC=C + hydrogen atom, [H]; 98.9
C-P: C=CCO[P](=O)OC + methyl radical, [CH3]; 93.7
C-O: C=CCOP(C)([O])=O + methyl radical, [CH3]; 90.0
C-H: C=C[CH]OP(C)(=O)OC + hydrogen atom, [H]; 82.2
C-O: allyl radical, [CH2]C=C + COP(C)([O])=O; 76.6

CCCOP(C)(=O)OC:

O-P: CCC[O] + CO[P](C)=O; 110.4
O-P: CCCO[P](C)=O + methoxy radical, C[O]; 110.1
C-H: [CH2]P(=O)(OC)OCCC + hydrogen atom, [H]; 103.7
C-H: [CH2]CCOP(C)(=O)OC + hydrogen atom, [H]; 101.3
C-H: C[CH]COP(C)(=O)OC + hydrogen atom, [H]; 99.3
C-H: [CH2]OP(C)(=O)OCCC + hydrogen atom, [H]; 98.7
C-H: CC[CH]OP(C)(=O)OC + hydrogen atom, [H]; 97.5
C-P: CCCO[P](=O)OC + methyl radical, [CH3]; 93.9
C-O: [CH2]CC + COP(C)([O])=O; 92.4
C-C: methyl radical, [CH3] + [CH2]COP(C)(=O)OC; 90.8
C-O: CCCOP(C)([O])=O + methyl radical, [CH3]; 89.5
C-C: ethyl radical, [CH2]C + [CH2]OP(C)(=O)OC; 89.1

COCOP(C)(=O)OC:

O-P: COCO[P](C)=O + methoxy radical, C[O]; 111.5
O-P: COC[O] + CO[P](C)=O; 109.5
C-H: [CH2]P(=O)(OC)OCOC + hydrogen atom, [H]; 103.9
C-H: [CH2]OP(C)(=O)OCOC + hydrogen atom, [H]; 99.8
C-H: CO[CH]OP(C)(=O)OC + hydrogen atom, [H]; 99.0
C-H: [CH2]OCOP(C)(=O)OC + hydrogen atom, [H]; 97.9
C-P: COCO[P](=O)OC + methyl radical, [CH3]; 95.0
C-O: [CH2]OC + COP(C)([O])=O; 94.7
C-O: COCOP(C)([O])=O + methyl radical, [CH3]; 92.5
C-O: methoxy radical, C[O] + [CH2]OP(C)(=O)OC; 91.2
C-O: methyl radical, [CH3] + COP(C)(=O)OC[O]; 82.9

COP(=O)(CBr)OC:

O-P: methoxy radical, C[O] + CO[P](=O)CBr; 110.0
C-H: [CH2]OP(=O)(CBr)OC + hydrogen atom, [H]; 99.6
C-H: COP(=O)([CH]Br)OC + hydrogen atom, [H]; 97.3
C-O: methyl radical, [CH3] + COP([O])(=O)CBr; 91.0
C-P: CO[P](=O)OC + [CH2]Br; 88.2
C-Br: [CH2]P(=O)(OC)OC + bromine atom, [Br]; 67.7